Enthalpies of isomers, calculated (gas phase, 298.15 K, ±0.4 kcal/mol):

C9H18N2SSi:

isomer: relative enthalpy (kcal/mol)
- CC(C)(C[Si](C)(C)C)c1cnsn1: 9.1
- CC(C)(C)c1nc([Si](C)(C)C)ns1: 1.8
- Cc1nc([C@H](C)C[Si](C)(C)C)ns1: 0.0

C14H26ClFN2O:

- CC(C)ON[C@]1(Cl)CCN[C@]2(F)CC[C@H](C(C)C)[C@@H]21: 8.0
- CC(C)ON[C@]1(Cl)CCN[C@]2(F)CC[C@H](C(C)C)[C@H]21: 2.5
- CC(C)ON[C@]1(Cl)CCN[C@]2(F)CC[C@@H](C(C)C)[C@@H]21: 0.0
- CC(C)ON[C@]1(Cl)CCN[C@]2(F)CC[C@@H](C(C)C)[C@H]21: 8.5